Bond dissociation enthalpy by substituent (calculated, isolated molecules, 298.15 K, ±0.5 kcal/mol)

substituent: molecule | product | bond dissociation enthalpy (kcal/mol)
- ethyl: CCCNCNC(C)=O | CCC[NH] + [CH2]NC(C)=O | 78.1
- methyl: CCNCNC(C)=O | CC[NH] + [CH2]NC(C)=O | 78.4
- isopropyl: CC(=O)NCNCC(C)C | [CH2]NC(C)=O + CC(C)C[NH] | 78.9
- cyclopropyl: CC(=O)NCNCC1CC1 | [CH2]NC(C)=O + [NH]CC1CC1 | 79.1
- hydroxymethyl: CC(=O)NCNCCO | [CH2]NC(C)=O + [NH]CCO | 79.2
- aminomethyl: CC(=O)NCNCCN | [CH2]NC(C)=O + [NH]CCN | 79.4
- carboxy: CC(=O)NCNCC(=O)O | [CH2]NC(C)=O + [NH]CC(=O)O | 80.8
- methylthio: CSCNCNC(C)=O | CSC[NH] + [CH2]NC(C)=O | 80.8
- methoxycarbonyl: COC(=O)CNCNC(C)=O | COC(=O)C[NH] + [CH2]NC(C)=O | 80.9
- phenyl: CC(=O)NCNCc1ccccc1 | [CH2]NC(C)=O + [NH]Cc1ccccc1 | 81.3
- formyl: CC(=O)NCNCC=O | [CH2]NC(C)=O + [NH]CC=O | 81.4
- trifluoromethyl: CC(=O)NCNCC(F)(F)F | [CH2]NC(C)=O + [NH]CC(F)(F)F | 81.4
- dimethylamino: CC(=O)NCNCN(C)C | [CH2]NC(C)=O + CN(C)C[NH] | 81.7
- methoxy: COCNCNC(C)=O | COC[NH] + [CH2]NC(C)=O | 82.0
- hydroxy: CC(=O)NCNCO | [CH2]NC(C)=O + [NH]CO | 83.0
- methylsulfonyl: CC(=O)NCNCS(C)(=O)=O | [CH2]NC(C)=O + CS(=O)(=O)C[NH] | 83.2
- nitro: CC(=O)NCNC[N+](=O)[O-] | [CH2]NC(C)=O + [NH]C[N+](=O)[O-] | 83.4
- cyano: CC(=O)NCNCC#N | [CH2]NC(C)=O + N#CC[NH] | 83.6
- chloro: CC(=O)NCNCCl | [CH2]NC(C)=O + [NH]CCl | 84.3
- bromo: CC(=O)NCNCBr | [CH2]NC(C)=O + [NH]CBr | 85.4